Calculated positions (Å), displacements from the relaxed shape (Å), forces (eV/Å, ±0.009) and work on the way back, half of force times distance (eV), a distorted molecule. Atoms in the order of the SMILES, hydrogens last

## C=C(C)CC(=N)CN

atom x y z dx dy dz Fx Fy Fz work
C1 -1.325 -0.893 -1.854 0.028 0.017 0.015 -3.897 -3.016 -1.681 0.093
C2 -0.663 0.093 -1.402 -0.026 -0.021 -0.001 2.943 3.919 1.492 0.080
C3 -1.217 1.475 -1.185 0.000 -0.008 0.024 -0.259 0.055 -1.897 0.023
C4 0.814 -0.008 -1.054 0.000 0.033 -0.032 -1.098 -2.688 1.818 0.073
C5 1.019 0.189 0.457 -0.022 -0.010 0.008 2.301 2.565 -0.046 0.038
N6 1.813 1.165 0.867 0.051 -0.007 0.034 -1.690 -1.809 -3.569 0.097
C7 0.349 -0.734 1.404 0.006 0.031 0.017 -0.434 -2.271 -1.883 0.053
N8 0.747 -0.550 2.728 -0.009 0.014 -0.039 0.136 -0.506 3.003 0.063
H9 -2.419 -0.788 -2.129 -0.025 0.001 0.009 1.412 -0.132 0.395 0.016
H10 -0.915 -1.887 -1.966 -0.002 0.001 0.037 0.146 0.039 -0.103 0.002
H11 -0.699 2.236 -1.804 -0.034 0.021 -0.004 -0.084 -0.545 0.194 0.005
H12 -2.260 1.501 -1.480 0.004 -0.013 0.022 -0.223 0.058 0.076 0.000
H13 -1.125 1.830 -0.197 0.008 0.030 -0.028 0.150 0.159 1.368 0.016
H14 1.428 0.671 -1.548 0.002 -0.009 0.016 0.857 1.287 -0.930 0.012
H15 1.119 -1.055 -1.321 -0.030 -0.007 -0.041 0.027 0.842 0.246 0.008
H16 1.804 1.216 1.838 0.031 0.033 -0.018 -0.024 -0.169 2.342 0.024
H17 0.515 -1.805 0.999 0.009 -0.023 -0.013 -0.250 1.310 0.425 0.019
H18 -0.718 -0.585 1.343 0.014 0.002 0.033 -0.480 0.061 -0.177 0.006
H19 1.635 -1.003 2.946 -0.013 0.001 0.005 -0.247 0.277 -0.245 -0.001
H20 0.068 -0.972 3.394 -0.023 0.007 -0.009 0.711 0.565 -0.828 0.002

Sum of the work: 0.631 eV. Energy above the relaxed shape: 0.626 eV